Calculated acidities of C=COCC(=C)C(N)=O (gas phase, 298.15 K, machine-learned potential, ±0.5 kcal/mol):

ion formed: atom, deprotonation enthalpy (kcal/mol)
C=COCC(=C)C([NH-])=O: N, 352.8